Electron affinities of radicals, calculated (isolated molecules, 298.15 K, from a machine-learned potential, ±2 kJ/mol)

radical,anion,electron affinity (kJ/mol)
CC(=O)OCC(C[NH])CF,CC(=O)OCC(C[NH-])CF,118.1
[NH]C1Cc2ccncc2C1,[NH-]C1Cc2ccncc2C1,123.9
CC(=O)CC([NH])CC(C)C,CC(=O)CC([NH-])CC(C)C,124.5
NC(=O)[CH]OC(=O)c1cccc(C(=O)O)c1,NC(=O)[CH-]OC(=O)c1cccc(C(=O)O)c1,183.6
[CH2]C(=O)OCC(CN)CF,[CH2-]C(=O)OCC(CN)CF,190.6
[CH2]C(=O)CC(N)CC(C)C,[CH2-]C(=O)CC(N)CC(C)C,196.4
CC(=O)[CH]C(N)CC(C)C,CC(=O)[CH-]C(N)CC(C)C,197.0
N#C[CH]C(CC=O)Cc1ccc([N+](=O)[O-])cc1,N#C[CH-]C(CC=O)Cc1ccc([N+](=O)[O-])cc1,211.7
[CH2]C(=O)Oc1cnc(Cc2ccccc2)cn1,[CH2-]C(=O)Oc1cnc(Cc2ccccc2)cn1,240.7
[CH2]S(=O)(=O)CC(Br)CCl,[CH2-]S(=O)(=O)CC(Br)CCl,264.0
N#CCC([CH]C=O)Cc1ccc([N+](=O)[O-])cc1,N#CCC([CH-]C=O)Cc1ccc([N+](=O)[O-])cc1,267.7
NC1=NC(=O)[N]C=C1,Nc1cc[n-]c(=O)n1,296.9
C=CC([O])(CBr)OC,C=CC([O-])(CBr)OC,299.1
[NH]c1cc[nH]c(=O)n1,[NH-]c1cc[nH]c(=O)n1,299.8
[C]#Cc1cc(C)cc(C(C)(C)C)c1,[C-]#Cc1cc(C)cc(C(C)(C)C)c1,300.3
[NH]C(=O)COC(=O)c1cccc(C(=O)O)c1,[NH-]C(=O)COC(=O)c1cccc(C(=O)O)c1,320.6
NC(=O)COC(=O)c1cccc(C([O])=O)c1,NC(=O)COC(=O)c1cccc(C(=O)[O-])c1,394.4